## Computed reaction thermochemistry (gas phase, 298.15 K, ±0.7 kcal/mol)

reaction                                                                                 type                                                ΔH (kcal/mol)  ΔG (kcal/mol)
CC(=O)c1cocc1C(F)(F)F + hydrogen cyanide (C#N) -> CC(O)(C#N)c1cocc1C(F)(F)F              addition of hydrogen cyanide to the carbonyl group  -7.8           3.6
CC(=O)c1cocc1C1CC1 + chlorine (ClCl) -> CC(=O)c1c(C2CC2)coc1Cl + hydrogen chloride (Cl)  chlorination of the aromatic ring                   -25.9          -25.0
CC(=O)c1cocc1C=O + methylamine (CN) -> CN=C(C)c1cocc1C=O + water (O)                     imine formation with methylamine                    -0.7           0.2